Tautomeric equilibria, computed (gas phase, 298.15 K, ±0.016 eV)

tautomer A	tautomer B	ΔH (A to B) (eV)	ΔG (A to B) (eV)
CC(=O)N=CS(C)=O	C=C(O)N=CS(C)=O	0.663	0.668
NCC(=O)CN	NC=C(O)CN	0.236	0.290
NCC(=O)CN	N=CC(O)CN	0.267	0.330
C=CC=CC=C=O	C=CC=CC#CO	1.355	1.308
C#CC1CC(N)OC1=O	C#CC1=C(O)OC(N)C1	0.680	0.663
Nc1c[nH]c(O)n1	Nc1cnc(O)[nH]1	0.090	0.072
Nc1c[nH]c(O)n1	Nc1c[nH]c(=O)[nH]1	-0.283	-0.295
CCOCOC(C)=O	C=C(O)OCOCC	1.077	1.099
C[N+](C)([O-])CCC(=O)O	C[N+](C)([O-])CC=C(O)O	0.577	0.587
C=CCNC(=O)NOC	C=CCN=C(O)NOC	0.789	0.799
C=CCNC(=O)NOC	C=CCNC(O)=NOC	0.405	0.407
NC1=CC(=O)OC1=O	N=C1CC(=O)OC1=O	0.405	0.428
NC1=CC(=O)OC1=O	N=C1C=C(O)OC1=O	1.132	1.168
ONc1cnnnc1	O=NC1=CNNN=C1	1.093	1.086
ONc1cnnnc1	ON=c1cn[nH]nc1	-0.353	-0.367
C=C(C)C(CCF)N=O	C=C(C)C(CCF)=NO	-0.861	-0.833
COc1ccncc1S	COC1C=CN=CC1=S	1.615	1.615